Reaction thermochemistry, calculated (isolated molecules, 298.15 K, ±3 kJ/mol)

reaction: heat of reaction (kJ/mol) | Gibbs energy of reaction (kJ/mol)
- CC1CCN(S(C)(=O)=O)C1 + chlorine, ClCl → CC1CCN(S(C)(=O)=O)C1Cl + hydrogen chloride, Cl: -144 | -142
- CC(C)(C)c1ccccc1OC12CCCCC13NCCC3NCC2 + methane, C → ethane, CC + CC(C)c1ccccc1OC12CCCCC13NCCC3NCC2: 13 | 3
- COc1ccc(C#N)nc1 + nitric acid, O[N+](=O)[O-] → COc1cnc(C#N)c([N+](=O)[O-])c1 + water, O: -92 | -86
- C#Cc1cn[nH]c1[N+](=O)[O-] + 3 hydrogen, [H][H] → C#Cc1cn[nH]c1N + 2 water, O: -485 | -472
- O=C(C=CC(O)Cl)OC(F)(F)F + water, O → O=C(O)C=CC(O)Cl + OC(F)(F)F: -29 | -37